Reaction enthalpies from bond strengths (calculated, gas phase, 298.15 K, bond dissociation enthalpies in kcal/mol, ±0.5 kcal/mol)

C#CC1NC1C(=O)O + N (ammonia) → NO (hydroxylamine) + C#CC1NC1C=O; broken O-C in C#CC1NC1C(=O)O 110.9, N-H in N (ammonia) 107.2; formed O-N in NO (hydroxylamine) 63.6, C-H in C#CC1NC1C=O 91.5; ΔH 218.1 - 155.1 = 63.0 kcal/mol